# Electron affinities of radicals, calculated (gas phase, 298.15 K, ±2 kJ/mol)

radical                    anion                       electron affinity (kJ/mol)
O=C1[CH]CCCN1[N+](=O)[O-]  O=C1[CH-]CCCN1[N+](=O)[O-]  217